Conformers (computed, isolated molecules, atoms numbered as in the SMILES, hydrogens last, from a machine-learned potential, ±0.4 kJ/mol)

**c1cnc(S[C@H]2CCC[C@H]3CCCC[C@H]3CC2)cn1**

conformer: shape, relative energy (kJ/mol)
- 1: N3-C4-S5-C6 5°; C4-S5-C6-C7 76°; C9 on C10 axial; C16 on C15 equatorial, 0.00
- 2: N3-C4-S5-C6 -7°; C4-S5-C6-C7 156°; C9 on C10 axial; C16 on C15 equatorial, 0.72
- 3: N3-C4-S5-C6 4°; C4-S5-C6-C7 77°; C9 on C10 equatorial; C16 on C15 axial, 10.43
- 4: N3-C4-S5-C6 -10°; C4-S5-C6-C7 161°; C9 on C10 equatorial; C16 on C15 axial, 11.98
- 5: N3-C4-S5-C6 3°; C4-S5-C6-C7 -83°; C9 on C10 axial; C16 on C15 equatorial, 12.62

**c1cnc(S[C@H]2CCC[C@@H]3CCCC[C@H]3CC2)cn1**

- 1: N3-C4-S5-C6 9°; C4-S5-C6-C7 76°; C9 on C10 equatorial; C16 on C15 equatorial, 0.00
- 2: N3-C4-S5-C6 6°; C4-S5-C6-C7 75°; C9 on C10 equatorial; C16 on C15 equatorial, 5.67
- 3: N3-C4-S5-C6 -9°; C4-S5-C6-C7 160°; C9 on C10 equatorial; C16 on C15 equatorial, 7.95
- 4: N3-C4-S5-C6 0°; C4-S5-C6-C7 -66°; C9 on C10 equatorial; C16 on C15 equatorial, 10.14
- 5: N3-C4-S5-C6 1°; C4-S5-C6-C7 -69°; C9 on C10 equatorial; C16 on C15 equatorial, 16.20

**c1cnc(S[C@H]2CCC[C@@H]3CCCC[C@@H]3CC2)cn1**

- 1: N3-C4-S5-C6 -9°; C4-S5-C6-C7 162°; C9 on C10 axial; C16 on C15 equatorial, 0.00
- 2: N3-C4-S5-C6 -7°; C4-S5-C6-C7 156°; C9 on C10 equatorial; C16 on C15 axial, 7.80
- 3: N3-C4-S5-C6 6°; C4-S5-C6-C7 75°; C9 on C10 equatorial; C16 on C15 axial, 8.15
- 4: N3-C4-S5-C6 -5°; C4-S5-C6-C7 154°; C9 on C10 equatorial; C16 on C15 axial, 9.19
- 5: N3-C4-S5-C6 6°; C4-S5-C6-C7 77°; C9 on C10 axial; C16 on C15 equatorial, 17.48

**C=CN(C)Cc1ccc(F)cc1**

- 1: C1-C2-N3-C4 9°; C2-N3-C5-C6 154°; N3-C5-C6-C7 -46°, 0.00
- 2: C1-C2-N3-C4 -6°; C2-N3-C5-C6 89°; N3-C5-C6-C7 138°, 0.76
- 3: C1-C2-N3-C4 -8°; C2-N3-C5-C6 -60°; N3-C5-C6-C7 -55°, 3.16
- 4: C1-C2-N3-C4 -149°; C2-N3-C5-C6 75°; N3-C5-C6-C7 -154°, 4.85
- 5: C1-C2-N3-C4 -160°; C2-N3-C5-C6 -92°; N3-C5-C6-C7 -120°, 6.86

**COc1ccc([C@@H]2C=C[C@H](C(C)=O)C=C2)cc1**

- 1: C1-O2-C3-C4 0°; C5-C6-C7-C8 -117°; C9-C10-C11-C12 -63°, 0.00
- 2: C1-O2-C3-C4 -180°; C5-C6-C7-C8 -118°; C9-C10-C11-C12 -62°, 0.50
- 3: C1-O2-C3-C4 1°; C5-C6-C7-C8 73°; C9-C10-C11-C12 80°, 0.81
- 4: C1-O2-C3-C4 -179°; C5-C6-C7-C8 -86°; C9-C10-C11-C12 -40°, 1.05
- 5: C1-O2-C3-C4 -1°; C5-C6-C7-C8 -102°; C9-C10-C11-C12 -44°, 1.31

**CC(C)CC(=O)c1cccc(C(C)C)c1**

- 1: C1-C2-C4-C5 -70°; C2-C4-C5-O6 -8°; C4-C5-C7-C8 5°; C10-C11-C12-C13 118°, 0.00
- 2: C1-C2-C4-C5 168°; C2-C4-C5-O6 -11°; C4-C5-C7-C8 6°; C10-C11-C12-C13 -64°, 0.41
- 3: C1-C2-C4-C5 -168°; C2-C4-C5-O6 11°; C4-C5-C7-C8 174°; C10-C11-C12-C13 -119°, 0.65
- 4: C1-C2-C4-C5 70°; C2-C4-C5-O6 8°; C4-C5-C7-C8 176°; C10-C11-C12-C13 -64°, 0.93
- 5: C1-C2-C4-C5 -173°; C2-C4-C5-O6 -103°; C4-C5-C7-C8 -175°; C10-C11-C12-C13 -120°, 1.54